Heats of reaction (calculated, gas phase, 298.15 K, machine-learned potential, ±3 kJ/mol)

reaction: type; heat of reaction (kJ/mol)
CC(C)(C)c1cnc(N)nc1 + O[N+](=O)[O-] = CC(C)(C)c1cnc(N)nc1[N+](=O)[O-] + O: nitration of the aromatic ring with nitric acid; -103
CC(C)(C)c1cnc(N)nc1 + ClCl = CC(C)(C)c1cnc(N)nc1Cl + Cl: chlorination of the aromatic ring; -120
CC(C)(C)c1cnc(N)nc1 + ClCl = CC(C)(CCl)c1cnc(N)nc1 + Cl: chlorination of a saturated carbon; -119
CC(C)(C)c1cnc(N)nc1 + C = CC + CC(C)c1cnc(N)nc1: exchange of groups with methane; 17